Bonds broken and formed, calculated (gas phase, 298.15 K, bond dissociation enthalpies in kcal/mol, machine-learned potential, ±0.6 kcal/mol)

CCc1ccc2ccc(C#N)cc2n1 + OO -> N#Cc1ccc2ccc(CCO)nc2c1 + O
Broken: C-H in CCc1ccc2ccc(C#N)cc2n1 101.7, O-O in OO 50.1
Formed: C-O in N#Cc1ccc2ccc(CCO)nc2c1 96.9, H-O in O 118.6
ΔH = 151.8 - 215.5 = -63.7 kcal/mol

N=COC(F)(F)F + C -> CC(F)(F)F + N=CO
Broken: C-O in N=COC(F)(F)F 92.1, C-H in C 104.7
Formed: C-C in CC(F)(F)F 102.9, O-H in N=CO 102.4
ΔH = 196.8 - 205.3 = -8.5 kcal/mol

CN(C)c1cccc2ccc(C=O)cc12 + F -> CN(C)c1cccc2ccc(F)cc12 + C=O
Broken: C-C in CN(C)c1cccc2ccc(C=O)cc12 100.1, F-H in F 136.3
Formed: C-F in CN(C)c1cccc2ccc(F)cc12 126.6, C-H in C=O 88.1
ΔH = 236.4 - 214.7 = 21.7 kcal/mol

CC(C)c1ccccc1[N+](=O)[O-] + Cl -> CC(CCl)c1ccccc1[N+](=O)[O-] + [H][H]
Broken: C-H in CC(C)c1ccccc1[N+](=O)[O-] 102.3, Cl-H in Cl 103.0
Formed: C-Cl in CC(CCl)c1ccccc1[N+](=O)[O-] 85.7, H-H in [H][H] 104.1
ΔH = 205.3 - 189.8 = 15.5 kcal/mol